# Computed conformers (gas phase, atoms numbered as in the SMILES, hydrogens last, machine-learned potential, ±0.4 kJ/mol)

## C=C[C@H](OC/C=C\N)C(C)C

| conformer | shape | relative energy (kJ/mol) |
| --- | --- | --- |
| 1 | C1-C2-C3-O4 -124°; C2-C3-O4-C5 66°; C3-O4-C5-C6 64°; O4-C5-C6-C7 37°; C6-C7-N8-H20 152°; hydrogen bond N8-H···O4 2.19 Å | 0.0 |
| 2 | C1-C2-C3-O4 9°; C2-C3-O4-C5 84°; C3-O4-C5-C6 -172°; O4-C5-C6-C7 -43°; C6-C7-N8-H20 158°; hydrogen bond N8-H···O4 2.10 Å | 2.9 |
| 3 | C1-C2-C3-O4 16°; C2-C3-O4-C5 79°; C3-O4-C5-C6 76°; O4-C5-C6-C7 60°; C6-C7-N8-H20 -161° | 3.1 |
| 4 | C1-C2-C3-O4 -118°; C2-C3-O4-C5 76°; C3-O4-C5-C6 -179°; O4-C5-C6-C7 -22°; C6-C7-N8-H20 153°; hydrogen bond N8-H···O4 2.05 Å | 3.2 |
| 5 | C1-C2-C3-O4 13°; C2-C3-O4-C5 81°; C3-O4-C5-C6 -177°; O4-C5-C6-C7 -49°; C6-C7-N8-H20 159°; hydrogen bond N8-H···O4 2.14 Å | 4.1 |

## C=C[C@H](CC(C)=O)OC/C=C/C1CCC1

| conformer | shape | relative energy (kJ/mol) |
| --- | --- | --- |
| 1 | C1-C2-C3-C4 -117°; C2-C3-C4-C5 178°; C3-C4-C5-C6 112°; C2-C3-O8-C9 -74°; C3-O8-C9-C10 179° | 0.0 |
| 2 | C1-C2-C3-C4 112°; C2-C3-C4-C5 170°; C3-C4-C5-C6 151°; C2-C3-O8-C9 -87°; C3-O8-C9-C10 177° | 0.6 |
| 3 | C1-C2-C3-C4 104°; C2-C3-C4-C5 67°; C3-C4-C5-C6 -169°; C2-C3-O8-C9 -78°; C3-O8-C9-C10 -179° | 3.0 |
| 4 | C1-C2-C3-C4 -109°; C2-C3-C4-C5 74°; C3-C4-C5-C6 -159°; C2-C3-O8-C9 -68°; C3-O8-C9-C10 -171° | 3.4 |
| 5 | C1-C2-C3-C4 123°; C2-C3-C4-C5 69°; C3-C4-C5-C6 -167°; C2-C3-O8-C9 -142°; C3-O8-C9-C10 81° | 12.2 |

## C=C[C@H](CC(C)=O)OC/C=C\C1CCC1

| conformer | shape | relative energy (kJ/mol) |
| --- | --- | --- |
| 1 | C1-C2-C3-C4 -120°; C2-C3-C4-C5 172°; C3-C4-C5-C6 156°; C2-C3-O8-C9 -78°; C3-O8-C9-C10 -175° | 0.0 |
| 2 | C1-C2-C3-C4 -109°; C2-C3-C4-C5 75°; C3-C4-C5-C6 -162°; C2-C3-O8-C9 -68°; C3-O8-C9-C10 -173° | 6.9 |
| 3 | C1-C2-C3-C4 -124°; C2-C3-C4-C5 -68°; C3-C4-C5-C6 -99°; C2-C3-O8-C9 -71°; C3-O8-C9-C10 -66° | 7.3 |
| 4 | C1-C2-C3-C4 110°; C2-C3-C4-C5 174°; C3-C4-C5-C6 132°; C2-C3-O8-C9 -86°; C3-O8-C9-C10 176° | 8.9 |

## SN1CC[C@H](Cl)C1

| conformer | shape | relative energy (kJ/mol) |
| --- | --- | --- |
| 1 | H8-S1-N2-C3 63° | 0.0 |
| 2 | H8-S1-N2-C3 63° | 0.1 |
| 3 | H8-S1-N2-C3 -62° | 2.5 |
| 4 | H8-S1-N2-C3 -117° | 9.8 |